## Calculated bond lengths and angles (gas phase, atoms numbered as in the SMILES, hydrogens last)

### O=C(O)CC(=O)/C=C\Oc1ccccc1

| bond | length (Å) |
| --- | --- |
| O1=C2 | 1.203 |
| C2-O3 | 1.346 |
| C2-C4 | 1.505 |
| C4-C5 | 1.516 |
| C5=O6 | 1.216 |
| C5-C7 | 1.472 |
| C7=C8 | 1.337 |
| C8-O9 | 1.359 |
| O9-C10 | 1.382 |
| C10:C11 | 1.388 |
| C11:C12 | 1.392 |
| C12:C13 | 1.389 |
| C13:C14 | 1.392 |
| C14:C15 | 1.388 |
| C15:C10 | 1.388 |

| angle | value (degrees) |
| --- | --- |
| O1-C2-O3 | 122.8 |
| O1-C2-C4 | 125.7 |
| O3-C2-C4 | 111.4 |
| C2-C4-C5 | 113.1 |
| C4-C5-O6 | 119.8 |
| C4-C5-C7 | 120.4 |
| O6-C5-C7 | 119.7 |
| C5-C7-C8 | 127.6 |
| C7-C8-O9 | 123.0 |
| C8-O9-C10 | 116.5 |
| O9-C10-C11 | 121.3 |
| O9-C10-C15 | 117.0 |
| C11-C10-C15 | 121.6 |
| C10-C11-C12 | 118.7 |

### C[S@](=O)[C@H]1CC[C@H]1CN

| bond | length (Å) |
| --- | --- |
| C1-S2 | 1.796 |
| S2=O3 | 1.490 |
| S2-C4 | 1.802 |
| C4-C5 | 1.540 |
| C5-C6 | 1.546 |
| C6-C7 | 1.549 |
| C7-C8 | 1.525 |
| C8-N9 | 1.459 |
| C7-C4 | 1.555 |

| angle | value (degrees) |
| --- | --- |
| C1-S2-O3 | 105.6 |
| C1-S2-C4 | 95.6 |
| O3-S2-C4 | 108.4 |
| S2-C4-C5 | 120.0 |
| S2-C4-C7 | 119.9 |
| C5-C4-C7 | 89.6 |
| C4-C5-C6 | 87.8 |
| C5-C6-C7 | 89.6 |
| C6-C7-C8 | 114.4 |
| C6-C7-C4 | 87.2 |
| C8-C7-C4 | 118.5 |
| C7-C8-N9 | 113.5 |

### C[S@](=O)[C@@H]1CC[C@H]1CN

| bond | length (Å) |
| --- | --- |
| C1-S2 | 1.795 |
| S2=O3 | 1.487 |
| S2-C4 | 1.790 |
| C4-C5 | 1.542 |
| C5-C6 | 1.545 |
| C6-C7 | 1.547 |
| C7-C8 | 1.516 |
| C8-N9 | 1.455 |
| C7-C4 | 1.547 |

| angle | value (degrees) |
| --- | --- |
| C1-S2-O3 | 106.6 |
| C1-S2-C4 | 96.1 |
| O3-S2-C4 | 106.8 |
| S2-C4-C5 | 118.0 |
| S2-C4-C7 | 116.6 |
| C5-C4-C7 | 89.0 |
| C4-C5-C6 | 87.9 |
| C5-C6-C7 | 88.9 |
| C6-C7-C8 | 119.3 |
| C6-C7-C4 | 87.6 |
| C8-C7-C4 | 117.4 |
| C7-C8-N9 | 115.4 |